Relaxed molecules, computed positions (nm). Atoms in the order of the SMILES, hydrogens last

Positions:
C1 -0.0406 -0.3096 0.2917
C2 0.0366 -0.2064 0.2135
O3 0.1548 -0.1854 0.2315
N4 -0.0373 -0.1360 0.1217
C5 0.0180 -0.0347 0.0439
C6 -0.0502 0.0420 -0.0428
C7 -0.1988 0.0333 -0.0625
C8 0.0237 0.1386 -0.1242
C9 0.1541 0.1333 -0.1669
C10 0.1936 0.2479 -0.2407
C11 0.0923 0.3385 -0.2548
S12 -0.0508 0.2850 -0.1778
H13 -0.1338 -0.3385 0.2434
H14 -0.0632 -0.2687 0.3901
H15 0.0222 -0.3971 0.3051
H16 -0.1342 -0.1597 0.1106
H17 0.1240 -0.0225 0.0601
H18 -0.2232 -0.0103 -0.1594
H19 -0.2480 -0.0255 0.0148
H20 -0.2438 0.1327 -0.0596
H21 0.2185 0.0488 -0.1477
H22 0.2921 0.2619 -0.2826
H23 0.0938 0.4326 -0.3069

Bonds of each atom but hydrogen, with their lengths:
C1: C2 0.1507, H13 0.1089, H14 0.1089, H15 0.1085
C2: C1 0.1507, O3 0.1214, N4 0.1373
O3: C2 0.1214
N4: C2 0.1373, C5 0.1392, H16 0.1004
C5: N4 0.1392, C6 0.1344, H17 0.1079
C6: C5 0.1344, C7 0.1502, C8 0.1464
C7: C6 0.1502, H18 0.1090, H19 0.1089, H20 0.1092
C8: C6 0.1464, C9 0.1373, S12 0.1728
C9: C8 0.1373, C10 0.1419, H21 0.1080
C10: C9 0.1419, C11 0.1366, H22 0.1080
C11: C10 0.1366, S12 0.1711, H23 0.1076
S12: C8 0.1728, C11 0.1711

Double bonds: C2=O3, C5=C6
Aromatic bonds: C8:C9, C8:S12, C9:C10, C10:C11, C11:S12

SMILES: CC(=O)N/C=C(\C)c1cccs1


Positions:
C1 0.2655 -0.1833 -0.4548
C2 0.1888 -0.2040 -0.3322
C3 0.1256 -0.2226 -0.2310
C4 0.0474 -0.2417 -0.1087
C5 -0.1010 -0.2091 -0.1314
C6 -0.1047 -0.0559 -0.1343
C7 0.0142 -0.0086 -0.0457
C8 -0.0255 0.0778 0.0710
C9 -0.1245 0.0361 0.1604
C10 -0.1599 0.1141 0.2694
C11 -0.0963 0.2361 0.2905
C12 -0.1303 0.3180 0.4111
F13 -0.2581 0.3026 0.4479
F14 -0.0555 0.2836 0.5172
F15 -0.1102 0.4486 0.3907
C16 0.0021 0.2795 0.2027
C17 0.0366 0.2005 0.0936
C18 0.0846 -0.1387 -0.0013
H19 0.3637 -0.1421 -0.4325
H20 0.2141 -0.1142 -0.5214
H21 0.2795 -0.2772 -0.5078
H22 0.0615 -0.3437 -0.0728
H23 -0.1409 -0.2545 -0.2219
H24 -0.1579 -0.2471 -0.0463
H25 -0.0899 -0.0204 -0.2361
H26 -0.1998 -0.0162 -0.0993
H27 0.0833 0.0484 -0.1077
H28 -0.1747 -0.0585 0.1444
H29 -0.2369 0.0809 0.3375
H30 0.0507 0.3746 0.2187
H31 0.1130 0.2347 0.0250
H32 0.1920 -0.1258 0.0105
H33 0.0438 -0.1720 0.0943

Bonds of each atom but hydrogen, with their lengths:
C1: C2 0.1461, H19 0.1088, H20 0.1089, H21 0.1087
C2: C1 0.1461, C3 0.1208
C3: C2 0.1208, C4 0.1464
C4: C3 0.1464, C5 0.1536, C18 0.1534, H22 0.1090
C5: C4 0.1536, C6 0.1533, H23 0.1088, H24 0.1092
C6: C5 0.1533, C7 0.1556, H25 0.1088, H26 0.1088
C7: C6 0.1556, C8 0.1505, C18 0.1544, H27 0.1089
C8: C7 0.1505, C9 0.1398, C17 0.1394
C9: C8 0.1398, C10 0.1386, H28 0.1083
C10: C9 0.1386, C11 0.1392, H29 0.1080
C11: C10 0.1392, C12 0.1497, C16 0.1388
C12: C11 0.1497, F13 0.1339, F14 0.1343, F15 0.1337
F13: C12 0.1339
F14: C12 0.1343
F15: C12 0.1337
C16: C11 0.1388, C17 0.1390, H30 0.1080
C17: C8 0.1394, C16 0.1390, H31 0.1082
C18: C4 0.1534, C7 0.1544, H32 0.1088, H33 0.1091

Triple bond: C2#C3
Aromatic bonds: C8:C9, C8:C17, C9:C10, C10:C11, C11:C16, C16:C17

SMILES: CC#C[C@@H]1CC[C@@H](c2ccc(C(F)(F)F)cc2)C1


Positions:
C1 0.0750 -0.0376 0.2236
C2 -0.0544 -0.0167 0.1999
C3 -0.1199 -0.0122 0.0642
C4 -0.0321 -0.0624 -0.0471
C5 -0.0270 -0.2119 -0.0597
C6 0.0385 0.0175 -0.1291
B7 0.0473 0.1728 -0.1302
O8 0.1318 0.2379 -0.2165
O9 -0.0270 0.2513 -0.0470
H10 0.1134 -0.0374 0.3245
H11 0.1455 -0.0543 0.1432
H12 -0.1208 0.0009 0.2838
H13 -0.2099 -0.0742 0.0682
H14 -0.1523 0.0899 0.0451
H15 0.0006 -0.2572 0.0356
H16 0.0440 -0.2436 -0.1358
H17 -0.1257 -0.2505 -0.0857
H18 0.0985 -0.0345 -0.2037
H19 0.1819 0.1784 -0.2720
H20 -0.0076 0.3442 -0.0615

Bonds of each atom but hydrogen, with their lengths:
C1: C2 0.1332, H10 0.1080, H11 0.1082
C2: C1 0.1332, C3 0.1507, H12 0.1084
C3: C2 0.1507, C4 0.1504, H13 0.1094, H14 0.1088
C4: C3 0.1504, C5 0.1501, C6 0.1345
C5: C4 0.1501, H15 0.1091, H16 0.1088, H17 0.1091
C6: C4 0.1345, B7 0.1556, H18 0.1089
B7: C6 0.1556, O8 0.1372, O9 0.1364
O8: B7 0.1372, H19 0.0956
O9: B7 0.1364, H20 0.0960

Double bonds: C1=C2, C4=C6

SMILES: C=CC/C(C)=C\B(O)O


Positions:
C1 -0.2626 -0.0255 0.0457
C2 -0.1843 0.0798 0.0680
C3 -0.0853 0.0888 0.1799
C4 0.0596 0.0991 0.1295
C5 0.1006 -0.0240 0.0540
N6 0.1391 -0.1335 0.1092
O7 0.1378 -0.1230 0.2491
C8 0.0951 -0.0269 -0.0915
C9 0.1142 -0.1253 -0.1838
C10 0.0932 -0.0651 -0.3114
C11 0.0628 0.0649 -0.2872
O12 0.0635 0.0903 -0.1539
H13 -0.2593 -0.1122 0.1104
H14 -0.3315 -0.0280 -0.0375
H15 -0.1888 0.1645 0.0003
H16 -0.1060 0.1774 0.2403
H17 -0.0945 0.0018 0.2447
H18 0.1265 0.1111 0.2144
H19 0.0701 0.1858 0.0645
H20 0.1713 -0.2088 0.2756
H21 0.1396 -0.2274 -0.1618
H22 0.0995 -0.1120 -0.4079
H23 0.0394 0.1484 -0.3506

Bonds of each atom but hydrogen, with their lengths:
C1: C2 0.1331, H13 0.1082, H14 0.1081
C2: C1 0.1331, C3 0.1497, H15 0.1085
C3: C2 0.1497, C4 0.1538, H16 0.1092, H17 0.1089
C4: C3 0.1538, C5 0.1501, H18 0.1088, H19 0.1089
C5: C4 0.1501, N6 0.1285, C8 0.1456
N6: C5 0.1285, O7 0.1403
O7: N6 0.1403, H20 0.0958
C8: C5 0.1456, C9 0.1363, O12 0.1365
C9: C8 0.1363, C10 0.1426, H21 0.1075
C10: C9 0.1426, C11 0.1357, H22 0.1075
C11: C10 0.1357, O12 0.1357, H23 0.1074
O12: C8 0.1365, C11 0.1357

Double bonds: C1=C2, C5=N6
Aromatic bonds: C8:C9, C8:O12, C9:C10, C10:C11, C11:O12

SMILES: C=CCC/C(=N\O)c1ccco1


Positions:
C1 0.2636 -0.0757 0.0524
C2 0.1620 0.0370 0.0691
C3 0.0245 -0.0051 0.0282
C4 -0.0462 0.0524 -0.0690
C5 -0.1823 0.0094 -0.1080
C6 -0.2981 0.0312 -0.0204
O7 -0.2397 -0.0984 -0.0346
H8 0.2339 -0.1634 0.1099
H9 0.3624 -0.0450 0.0864
H10 0.2711 -0.1055 -0.0521
H11 0.1925 0.1240 0.0108
H12 0.1604 0.0681 0.1739
H13 -0.0192 -0.0897 0.0802
H14 -0.0049 0.1360 -0.1246
H15 -0.2017 0.0046 -0.2147
H16 -0.2813 0.0781 0.0756
H17 -0.3970 0.0417 -0.0633

Bonds of each atom but hydrogen, with their lengths:
C1: C2 0.1527, H8 0.1090, H9 0.1089, H10 0.1089
C2: C1 0.1527, C3 0.1495, H11 0.1091, H12 0.1093
C3: C2 0.1495, C4 0.1332, H13 0.1085
C4: C3 0.1332, C5 0.1480, H14 0.1086
C5: C4 0.1480, C6 0.1468, O7 0.1425, H15 0.1086
C6: C5 0.1468, O7 0.1429, H16 0.1082, H17 0.1083
O7: C5 0.1425, C6 0.1429

Double bond: C3=C4

SMILES: CC/C=C/[C@@H]1CO1


Positions:
C1 -0.3799 -0.1679 0.1676
C2 -0.2344 -0.1481 0.1360
C3 -0.1663 -0.2345 0.0505
C4 -0.0316 -0.2156 0.0215
C5 0.0400 -0.1099 0.0777
C6 0.1842 -0.0868 0.0425
Si7 0.2003 -0.0027 -0.1251
C8 0.1079 0.1602 -0.1302
C9 0.1632 0.2592 -0.0275
C10 0.1120 0.2206 -0.2708
C11 -0.0283 -0.0234 0.1635
C12 -0.1629 -0.0423 0.1921
H13 -0.4191 -0.2566 0.1181
H14 -0.3956 -0.1795 0.2748
H15 -0.4391 -0.0824 0.1350
H16 -0.2191 -0.3178 0.0060
H17 0.0188 -0.2840 -0.0457
H18 0.2328 -0.0252 0.1184
H19 0.2387 -0.1815 0.0390
H20 0.1469 -0.0941 -0.2287
H21 0.3436 0.0225 -0.1546
H22 0.0036 0.1383 -0.1048
H23 0.2680 0.2820 -0.0479
H24 0.1567 0.2207 0.0743
H25 0.1079 0.3533 -0.0307
H26 0.0687 0.1536 -0.3450
H27 0.0567 0.3147 -0.2741
H28 0.2147 0.2419 -0.3010
H29 0.0248 0.0593 0.2091
H30 -0.2131 0.0261 0.2594

Bonds of each atom but hydrogen, with their lengths:
C1: C2 0.1502, H13 0.1089, H14 0.1090, H15 0.1090
C2: C1 0.1502, C3 0.1393, C12 0.1395
C3: C2 0.1393, C4 0.1391, H16 0.1082
C4: C3 0.1391, C5 0.1395, H17 0.1083
C5: C4 0.1395, C6 0.1502, C11 0.1397
C6: C5 0.1502, Si7 0.1882, H18 0.1092, H19 0.1093
Si7: C6 0.1882, C8 0.1874, H20 0.1481, H21 0.1485
C8: Si7 0.1874, C9 0.1530, C10 0.1531, H22 0.1096
C9: C8 0.1530, H23 0.1092, H24 0.1090, H25 0.1092
C10: C8 0.1531, H26 0.1089, H27 0.1092, H28 0.1091
C11: C5 0.1397, C12 0.1389, H29 0.1083
C12: C2 0.1395, C11 0.1389, H30 0.1083

Aromatic bonds: C2:C3, C2:C12, C3:C4, C4:C5, C5:C11, C11:C12

SMILES: Cc1ccc(C[SiH2]C(C)C)cc1